Electron affinities of radicals (calculated, gas phase, 298.15 K, from a machine-learned potential, ±0.5 kcal/mol):

radical	anion	electron affinity (kcal/mol)
[C]#Cc1ccc(C(F)(F)F)nc1	[C-]#Cc1ccc(C(F)(F)F)nc1	87.5